# Calculated electron affinities of radicals (gas phase, 298.15 K, ±0.5 kcal/mol)

radical              anion                 electron affinity (kcal/mol)
[NH]C(=O)C1C=COC=C1  [NH-]C(=O)C1C=COC=C1  71.5
NC(=O)[C]1C=COC=C1   NC(=O)[C-]1C=COC=C1   26.5